Bond lengths and angles, computed (isolated molecules, atoms numbered as in the SMILES, hydrogens last):

**N#CC[C@H](N)CBr**

bond	length (Å)
N1#C2	1.156
C2-C3	1.463
C3-C4	1.531
C4-N5	1.455
C4-C6	1.522
C6-Br7	1.947
C3-H8	1.088
C3-H9	1.088
C4-H10	1.090
N5-H11	1.011
N5-H12	1.014
C6-H13	1.085
C6-H14	1.088

angle	value (degrees)
N1-C2-C3	176.4
C2-C3-C4	110.7
C3-C4-N5	108.6
C3-C4-C6	112.4
N5-C4-C6	111.7
C4-C6-Br7	112.3

**N#CC[C@H](N)CC(N)=O**

bond	length (Å)
N1#C2	1.157
C2-C3	1.462
C3-C4	1.537
C4-N5	1.454
C4-C6	1.541
C6-C7	1.513
C7-N8	1.355
C7=O9	1.222
C3-H10	1.087
C3-H11	1.092
C4-H12	1.091
N5-H13	1.015
N5-H14	1.011
C6-H15	1.089
C6-H16	1.090
N8-H17	1.004
N8-H18	1.003

angle	value (degrees)
N1-C2-C3	176.3
C2-C3-C4	112.3
C3-C4-N5	106.9
C3-C4-C6	111.5
N5-C4-C6	115.0
C4-C6-C7	110.8
C6-C7-N8	115.9
C6-C7-O9	121.8
N8-C7-O9	122.3

**NC(=O)C[C@H](N)CC(F)(F)F**

bond	length (Å)
N1-C2	1.357
C2=O3	1.218
C2-C4	1.521
C4-C5	1.531
C5-N6	1.469
C5-C7	1.526
C7-C8	1.503
C8-F9	1.339
C8-F10	1.347
C8-F11	1.335
N1-H12	1.004
N1-H13	1.010
C4-H14	1.087
C4-H15	1.092
C5-H16	1.094
N6-H17	1.011
N6-H18	1.012
C7-H19	1.089
C7-H20	1.089

angle	value (degrees)
N1-C2-O3	123.2
N1-C2-C4	115.2
O3-C2-C4	121.5
C2-C4-C5	115.2
C4-C5-N6	109.5
C4-C5-C7	110.0
N6-C5-C7	110.5
C5-C7-C8	114.3
C7-C8-F9	112.1
C7-C8-F10	112.5
C7-C8-F11	111.3
F9-C8-F10	106.6
F9-C8-F11	107.3
F10-C8-F11	106.8

**NC(=O)C[C@H](N)CCO**

bond	length (Å)
N1-C2	1.359
C2=O3	1.217
C2-C4	1.517
C4-C5	1.526
C5-N6	1.467
C5-C7	1.524
C7-C8	1.522
C8-O9	1.412
N1-H10	1.001
N1-H11	1.003
C4-H12	1.094
C4-H13	1.094
C5-H14	1.092
N6-H15	1.013
N6-H16	1.014
C7-H17	1.095
C7-H18	1.093
C8-H19	1.089
C8-H20	1.097
O9-H21	0.969

angle	value (degrees)
N1-C2-O3	121.9
N1-C2-C4	115.0
O3-C2-C4	123.1
C2-C4-C5	112.7
C4-C5-N6	113.3
C4-C5-C7	110.8
N6-C5-C7	110.0
C5-C7-C8	113.3
C7-C8-O9	113.0

**NC(=O)C[C@H](N)C[N+](=O)[O-]**

bond	length (Å)
N1-C2	1.354
C2=O3	1.222
C2-C4	1.515
C4-C5	1.539
C5-N6	1.455
C5-C7	1.531
C7-N8	1.491
N8=O9	1.218
N8-O10	1.228
N1-H11	1.005
N1-H12	1.005
C4-H13	1.088
C4-H14	1.090
C5-H15	1.090
N6-H16	1.010
N6-H17	1.014
C7-H18	1.084
C7-H19	1.086

angle	value (degrees)
N1-C2-O3	122.6
N1-C2-C4	116.1
O3-C2-C4	121.3
C2-C4-C5	111.2
C4-C5-N6	114.6
C4-C5-C7	112.0
N6-C5-C7	106.6
C5-C7-N8	109.8
C7-N8-O9	117.1
C7-N8-O10	118.2
O9-N8-O10	124.6

**NC(CBr)CBr**

bond	length (Å)
N1-C2	1.455
C2-C3	1.522
C3-Br4	1.948
C2-C5	1.515
C5-Br6	1.952
N1-H7	1.011
N1-H8	1.013
C2-H9	1.094
C3-H10	1.085
C3-H11	1.086
C5-H12	1.084
C5-H13	1.084

angle	value (degrees)
N1-C2-C3	111.9
N1-C2-C5	109.6
C3-C2-C5	113.5
C2-C3-Br4	112.2
C2-C5-Br6	112.0